Electron affinities of radicals (calculated, isolated molecules, 298.15 K, ±1.8 kJ/mol):

radical	anion	electron affinity (kJ/mol)
[C]#CC=CC=CS	[C-]#CC=CC=CS	297.2
C#CC=CC=C[S]	C#CC=CC=C[S-]	241.9
C=NC(=O)[CH]C(C)(C)C	C=NC(=O)[CH-]C(C)(C)C	205.6